# Conformers, calculated (isolated molecules, atoms numbered as in the SMILES, hydrogens last, ±0.1 kcal/mol)

## C[C@H](CNS(=O)(=O)C1CCCCCC1)c1cn[nH]c1

{"conformer": "1", "shape": "C1-C2-C3-N4 -179°; C2-C3-N4-S5 -75°; C3-N4-S5-O6 125°; N4-S5-C8-C9 60°; C1-C2-C15-C16 34°", "relative_energy_kcal_per_mol": 0.00}
{"conformer": "2", "shape": "C1-C2-C3-N4 -177°; C2-C3-N4-S5 -78°; C3-N4-S5-O6 142°; N4-S5-C8-C9 -62°; C1-C2-C15-C16 35°", "relative_energy_kcal_per_mol": 0.02}
{"conformer": "3", "shape": "C1-C2-C3-N4 178°; C2-C3-N4-S5 -174°; C3-N4-S5-O6 -178°; N4-S5-C8-C9 178°; C1-C2-C15-C16 52°", "relative_energy_kcal_per_mol": 0.69}
{"conformer": "4", "shape": "C1-C2-C3-N4 180°; C2-C3-N4-S5 -79°; C3-N4-S5-O6 132°; N4-S5-C8-C9 57°; C1-C2-C15-C16 -155°", "relative_energy_kcal_per_mol": 0.75}
{"conformer": "5", "shape": "C1-C2-C3-N4 -59°; C2-C3-N4-S5 -166°; C3-N4-S5-O6 -1°; N4-S5-C8-C9 -65°; C1-C2-C15-C16 -168°", "relative_energy_kcal_per_mol": 1.18}

## C[C@H](CNS(=O)(=O)c1oncc1C(F)F)c1noc(S)c1Cl

{"conformer": "1", "shape": "C1-C2-C3-N4 172°; C2-C3-N4-S5 144°; C3-N4-S5-O6 43°; N4-S5-C8-O9 -71°; C11-C12-C13-F14 -25°", "relative_energy_kcal_per_mol": 0.00}
{"conformer": "2", "shape": "C1-C2-C3-N4 176°; C2-C3-N4-S5 156°; C3-N4-S5-O6 -179°; N4-S5-C8-O9 94°; C11-C12-C13-F14 -111°", "relative_energy_kcal_per_mol": 1.50}
{"conformer": "3", "shape": "C1-C2-C3-N4 175°; C2-C3-N4-S5 123°; C3-N4-S5-O6 -179°; N4-S5-C8-O9 73°; C11-C12-C13-F14 -87°", "relative_energy_kcal_per_mol": 3.24}
{"conformer": "4", "shape": "C1-C2-C3-N4 81°; C2-C3-N4-S5 99°; C3-N4-S5-O6 -173°; N4-S5-C8-O9 -72°; C11-C12-C13-F14 -23°", "relative_energy_kcal_per_mol": 4.34}
{"conformer": "5", "shape": "C1-C2-C3-N4 66°; C2-C3-N4-S5 -137°; C3-N4-S5-O6 46°; N4-S5-C8-O9 93°; C11-C12-C13-F14 -110°", "relative_energy_kcal_per_mol": 4.45}

## C[C@H](CNc1nnsn1)Oc1cc(S(C)(=O)=O)cc(/C(N)=N/O)n1

{"conformer": "1", "shape": "C1-C2-C3-N4 -59°; C2-C3-N4-C5 -80°; C3-N4-C5-N6 -27°; C1-C2-O10-C11 -162°; C2-O10-C11-C12 -168°", "relative_energy_kcal_per_mol": 0.00}
{"conformer": "2", "shape": "C1-C2-C3-N4 -59°; C2-C3-N4-C5 93°; C3-N4-C5-N6 -168°; C1-C2-O10-C11 -78°; C2-O10-C11-C12 177°", "relative_energy_kcal_per_mol": 1.25}
{"conformer": "3", "shape": "C1-C2-C3-N4 -62°; C2-C3-N4-C5 145°; C3-N4-C5-N6 169°; C1-C2-O10-C11 -78°; C2-O10-C11-C12 178°", "relative_energy_kcal_per_mol": 1.79}
{"conformer": "4", "shape": "C1-C2-C3-N4 68°; C2-C3-N4-C5 -159°; C3-N4-C5-N6 -165°; C1-C2-O10-C11 -82°; C2-O10-C11-C12 -180°", "relative_energy_kcal_per_mol": 3.35}
{"conformer": "5", "shape": "C1-C2-C3-N4 -63°; C2-C3-N4-C5 -81°; C3-N4-C5-N6 -30°; C1-C2-O10-C11 -83°; C2-O10-C11-C12 -178°", "relative_energy_kcal_per_mol": 3.75}

## C[C@H](CNc1nnsn1)Oc1cc(S(C)(=O)=O)cc(/C(N)=N\O)n1

{"conformer": "1", "shape": "C1-C2-C3-N4 125°; C2-C3-N4-C5 -69°; C3-N4-C5-N6 163°; C1-C2-O10-C11 -168°; C2-O10-C11-C12 173°", "relative_energy_kcal_per_mol": 0.00}
{"conformer": "2", "shape": "C1-C2-C3-N4 126°; C2-C3-N4-C5 -65°; C3-N4-C5-N6 -21°; C1-C2-O10-C11 -167°; C2-O10-C11-C12 174°", "relative_energy_kcal_per_mol": 0.86}
{"conformer": "3", "shape": "C1-C2-C3-N4 -179°; C2-C3-N4-C5 87°; C3-N4-C5-N6 -158°; C1-C2-O10-C11 -153°; C2-O10-C11-C12 -162°", "relative_energy_kcal_per_mol": 1.35}
{"conformer": "4", "shape": "C1-C2-C3-N4 -180°; C2-C3-N4-C5 -167°; C3-N4-C5-N6 -165°; C1-C2-O10-C11 -79°; C2-O10-C11-C12 179°", "relative_energy_kcal_per_mol": 1.71}
{"conformer": "5", "shape": "C1-C2-C3-N4 -56°; C2-C3-N4-C5 -80°; C3-N4-C5-N6 -25°; C1-C2-O10-C11 -165°; C2-O10-C11-C12 -168°", "relative_energy_kcal_per_mol": 2.02}

## C[C@H](CNc1scnc1C(C)(C)C)[Si](C)(C)c1nc(F)no1

{"conformer": "1", "shape": "C1-C2-C3-N4 -76°; C2-C3-N4-C5 -180°; C3-N4-C5-S6 6°; N8-C9-C10-C11 0°; C1-C2-Si14-C15 -67°", "relative_energy_kcal_per_mol": 0.00}
{"conformer": "2", "shape": "C1-C2-C3-N4 -176°; C2-C3-N4-C5 174°; C3-N4-C5-S6 -66°; N8-C9-C10-C11 6°; C1-C2-Si14-C15 -44°", "relative_energy_kcal_per_mol": 0.11}
{"conformer": "3", "shape": "C1-C2-C3-N4 -172°; C2-C3-N4-C5 -85°; C3-N4-C5-S6 17°; N8-C9-C10-C11 -114°; C1-C2-Si14-C15 -31°", "relative_energy_kcal_per_mol": 0.89}
{"conformer": "4", "shape": "C1-C2-C3-N4 -174°; C2-C3-N4-C5 169°; C3-N4-C5-S6 -50°; N8-C9-C10-C11 -118°; C1-C2-Si14-C15 -25°", "relative_energy_kcal_per_mol": 0.94}
{"conformer": "5", "shape": "C1-C2-C3-N4 -72°; C2-C3-N4-C5 -176°; C3-N4-C5-S6 36°; N8-C9-C10-C11 -178°; C1-C2-Si14-C15 39°", "relative_energy_kcal_per_mol": 0.97}

## C[C@](CO)(OCN)[C@]1(S(=O)(=O)Nc2cn[nH]c2)CCOCCN1

{"conformer": "1", "shape": "C1-C2-C3-O4 -159°; C2-C3-O4-H29 -88°; C1-C2-O5-C6 67°; C2-O5-C6-N7 -165°; O5-C6-N7-H32 92°; hydrogen bond O4-H···O10 1.83 Å", "relative_energy_kcal_per_mol": 0.00}
{"conformer": "2", "shape": "C1-C2-C3-O4 -178°; C2-C3-O4-H29 73°; C1-C2-O5-C6 75°; C2-O5-C6-N7 88°; O5-C6-N7-H32 -163°; hydrogen bond O4-H···N7 1.95 Å; hydrogen bond N12-H···O4 2.15 Å", "relative_energy_kcal_per_mol": 4.70}
{"conformer": "3", "shape": "C1-C2-C3-O4 -159°; C2-C3-O4-H29 12°; C1-C2-O5-C6 31°; C2-O5-C6-N7 72°; O5-C6-N7-H32 54°; hydrogen bond O4-H···O5 2.11 Å; hydrogen bond O4-H···O10 2.22 Å; hydrogen bond N12-H···O4 1.94 Å", "relative_energy_kcal_per_mol": 4.89}
{"conformer": "4", "shape": "C1-C2-C3-O4 -179°; C2-C3-O4-H29 -88°; C1-C2-O5-C6 143°; C2-O5-C6-N7 -75°; O5-C6-N7-H32 -119°; hydrogen bond O4-H···O10 1.94 Å", "relative_energy_kcal_per_mol": 5.08}
{"conformer": "5", "shape": "C1-C2-C3-O4 -157°; C2-C3-O4-H29 -83°; C1-C2-O5-C6 70°; C2-O5-C6-N7 175°; O5-C6-N7-H32 58°; hydrogen bond O4-H···O10 1.93 Å", "relative_energy_kcal_per_mol": 6.86}